Heats of reaction, calculated (isolated molecules, 298.15 K, ±0.6 kcal/mol):

| reaction | reaction enthalpy (kcal/mol) | ΔG (kcal/mol) | log10 K |
| --- | --- | --- | --- |
| C#CC(=C=O)CCO + chlorine, ClCl = C#CC(=C=O)C(Cl)CO + hydrogen chloride, Cl | -30.5 | -29.7 | 21.7 |
| C#CC(=C=O)CCO + hydrogen, [H][H] = C=CC(=C=O)CCO | -43.3 | -34.3 | 25.2 |
| C#CC(=C=O)CCO + methane, C = acetylene, C#C + CC(=C=O)CCO | 7.7 | 7.4 | -5.4 |
| C#CC(=C=O)CCO = C#CC(=C=O)C=C + water, O | 6.0 | -5.1 | 3.7 |
| C#CCC(=C=O)C#N + methane, C = ethylacetylene, C#CCC + N#CC=C=O | 0.3 | -1.4 | 1.0 |
| C#CCC(=C=O)C#N + hydrogen, [H][H] = C=CCC(=C=O)C#N | -42.8 | -34.1 | 25.0 |
| C#CCC(=C=O)C#N + methane, C = C#CCC=C=O + acetonitrile, CC#N | 0.0 | -1.3 | 0.9 |
| C#CCC(=C=O)C#N + chlorine, ClCl = C#CC(Cl)C(=C=O)C#N + hydrogen chloride, Cl | -23.9 | -23.3 | 17.1 |
| C#CCC(=C=O)C=O + chlorine, ClCl = C#CC(Cl)C(=C=O)C=O + hydrogen chloride, Cl | -24.3 | -23.9 | 17.5 |
| C#CCC(=C=O)C=O + methanol, CO = C#CCC(=C=O)C(O)OC | -5.6 | 7.0 | -5.1 |
| C#CCC(=C=O)C=O + water, O = C#CCC(=C=O)C(O)O | -0.5 | 10.7 | -7.8 |
| C#CCC(=C=O)C=O + methane, C = propyne, C#CC + CC(=C=O)C=O | -0.7 | -2.2 | 1.6 |
| C#CCC(=C=O)CN + chlorine, ClCl = C#CCC(=C=O)C(N)Cl + hydrogen chloride, Cl | -34.9 | -34.0 | 24.9 |
| C#CCC(=C=O)CN + chlorine, ClCl = C#CC(Cl)C(=C=O)CN + hydrogen chloride, Cl | -27.6 | -27.0 | 19.8 |
| C#CCC(=C=O)CN + methane, C = acetylene, C#C + CCC(=C=O)CN | 6.2 | 6.1 | -4.5 |
| C#CCC(=C=O)CN + methane, C = C#CCC=C=O + ethylamine, CCN | 4.8 | 2.7 | -2.0 |
| C#CCC(C)=C=O + chlorine, ClCl = C#CCC(=C=O)CCl + hydrogen chloride, Cl | -28.4 | -27.8 | 20.4 |
| C#CCC(C)=C=O + methane, C = ethylacetylene, C#CCC + CC=C=O | 2.0 | 0.2 | -0.1 |
| C#CCC(C)=C=O + hydrogen, [H][H] = C=CCC(C)=C=O | -41.4 | -32.6 | 23.9 |
| C#CCC(C)=C=O + chlorine, ClCl = C#CC(Cl)C(C)=C=O + hydrogen chloride, Cl | -26.8 | -26.2 | 19.2 |
| C#CCCC=C=O + methane, C = acetylene, C#C + CCCC=C=O | 7.2 | 7.2 | -5.3 |
| C#CCCC=C=O + chlorine, ClCl = C#CCC(Cl)C=C=O + hydrogen chloride, Cl | -29.2 | -28.6 | 21.0 |
| C#CCCC=C=O + hydrogen, [H][H] = C=CCCC=C=O | -40.0 | -31.1 | 22.8 |
| C#CCCC=C=O + methane, C = propyne, C#CC + CCC=C=O | 2.3 | 1.0 | -0.8 |
| C=CCC(=C=O)COC + hydrogen chloride, Cl = COCC(=C=O)CC(C)Cl | -18.8 | -7.3 | 5.4 |
| C=CCC(=C=O)COC + chlorine, ClCl = C=CC(Cl)C(=C=O)COC + hydrogen chloride, Cl | -28.9 | -27.9 | 20.5 |
| C=CCC(=C=O)COC + hydrogen bromide, Br = COCC(=C=O)CCCBr | -17.9 | -6.0 | 4.4 |
| C=CCC(=C=O)COC + chlorine, ClCl = C=CCC(=C=O)COCCl + hydrogen chloride, Cl | -31.1 | -30.2 | 22.1 |
| C=CCCC=C=O + chlorine, ClCl = C=CCC(Cl)C=C=O + hydrogen chloride, Cl | -30.3 | -29.4 | 21.5 |
| C=CCCC=C=O + hydrogen bromide, Br = O=C=CCCCCBr | -16.8 | -5.8 | 4.2 |
| C=CCCC=C=O + methane, C = ethylene, C=C + CCCC=C=O | 5.2 | 4.3 | -3.2 |
| C=CCCC=C=O + hydrogen chloride, Cl = CC(Cl)CCC=C=O | -18.0 | -6.9 | 5.1 |
| CC#CC(=C=O)CCN + chlorine, ClCl = NCCC(=C=O)C#CCCl + hydrogen chloride, Cl | -24.8 | -23.8 | 17.4 |
| CC#CC(=C=O)CCN + methane, C = CC#CC + NCCC=C=O | 4.6 | 3.6 | -2.6 |
| CC#CC(=C=O)CCN + chlorine, ClCl = CC#CC(=C=O)C(Cl)CN + hydrogen chloride, Cl | -30.1 | -29.4 | 21.5 |
| CC#CC(=C=O)CCN + methane, C = CC#CC(=C=O)CC + methylamine, CN | 5.6 | 3.4 | -2.5 |
| CC#CC(C)=C=O + chlorine, ClCl = CC(=C=O)C#CCCl + hydrogen chloride, Cl | -23.8 | -23.0 | 16.8 |
| CC#CC(C)=C=O + methane, C = propyne, C#CC + CC(C)=C=O | 7.2 | 7.4 | -5.5 |
| CC#CC(C)=C=O + methane, C = C#CC(C)=C=O + ethane, CC | 7.0 | 7.2 | -5.3 |
| CC#CC(C)=C=O + hydrogen, [H][H] = CC=CC(C)=C=O | -41.2 | -31.1 | 22.8 |
| CC#CCC(N)=C=O + hydrogen, [H][H] = CC=CCC(N)=C=O | -39.7 | -30.1 | 22.1 |
| CC#CCC(N)=C=O + chlorine, ClCl = NC(=C=O)CC#CCCl + hydrogen chloride, Cl | -24.4 | -23.4 | 17.1 |
| CC#CCC(N)=C=O + methane, C = CC#CC + CC(N)=C=O | 1.1 | -0.1 | 0.1 |
| CC#CCC(N)=C=O + methane, C = propyne, C#CC + CCC(N)=C=O | 4.5 | 4.3 | -3.1 |
| CC#CCC=C=O + chlorine, ClCl = O=C=CCC#CCCl + hydrogen chloride, Cl | -24.1 | -23.3 | 17.1 |
| CC#CCC=C=O + chlorine, ClCl = CC#CC(Cl)C=C=O + hydrogen chloride, Cl | -28.1 | -27.6 | 20.2 |
| CC#CCC=C=O + hydrogen, [H][H] = CC=CCC=C=O | -40.0 | -30.3 | 22.2 |
| CC#CCC=C=O + methane, C = CC#CC + CC=C=O | 0.6 | -0.4 | 0.3 |